Distorted molecules, calculated positions (Å) and forces (eV/Å, ±0.009). Atoms in the order of the SMILES, hydrogens last

CC(C)N[C@@H](C(=O)O)[Si](C)(C)C

Energy above the relaxed shape: 0.24 eV

atom x y z Fx Fy Fz
C1 2.47 0.04 -1.87 -0.23 -0.19 0.24
C2 1.88 0.95 -0.80 -0.24 0.14 0.84
C3 2.96 1.62 0.02 0.14 0.08 -0.09
N4 0.99 0.22 0.17 1.02 -3.40 -5.27
C5 -0.21 -0.35 -0.51 0.14 0.37 0.71
C6 -0.05 -1.81 -0.88 0.16 0.15 0.13
O7 -0.79 -2.40 -1.62 0.01 0.05 0.00
O8 0.96 -2.42 -0.24 0.08 0.08 0.04
Si9 -1.74 -0.19 0.63 -0.06 -0.04 -0.04
C10 -1.82 1.59 1.18 0.00 0.02 -0.02
C11 -1.47 -1.31 2.10 -0.01 0.01 -0.01
C12 -3.26 -0.66 -0.33 -0.01 -0.02 0.02
H13 3.10 -0.72 -1.41 0.02 -0.02 -0.01
H14 1.71 -0.46 -2.46 0.02 0.00 0.00
H15 3.08 0.63 -2.55 0.00 0.05 0.03
H16 1.28 1.72 -1.30 0.00 -0.02 -0.01
H17 3.57 0.87 0.53 -0.02 0.01 -0.01
H18 3.61 2.22 -0.61 0.02 0.01 0.02
H19 2.53 2.28 0.78 0.00 0.01 0.00
H20 0.79 0.76 0.90 -1.10 2.71 3.33
H21 -0.47 0.18 -1.44 0.10 0.05 0.05
H22 1.41 -1.69 0.24 -0.03 -0.06 0.03
H23 -0.97 1.90 1.78 0.00 0.00 0.00
H24 -1.89 2.26 0.32 0.00 -0.02 0.02
H25 -2.71 1.75 1.79 -0.02 0.00 0.01
H26 -1.38 -2.35 1.78 0.00 -0.01 0.00
H27 -2.31 -1.24 2.79 -0.01 0.00 0.00
H28 -0.56 -1.05 2.64 0.02 0.00 0.00
H29 -3.15 -1.66 -0.74 0.00 0.01 0.01
H30 -3.43 0.03 -1.15 0.00 0.02 -0.01
H31 -4.14 -0.64 0.32 -0.02 0.00 0.00

COP(=O)(OC)C(C)C

Energy above the relaxed shape: 1.01 eV

atom x y z Fx Fy Fz
C1 -0.91 0.82 2.72 0.00 0.01 0.00
O2 0.01 0.88 1.62 0.00 -0.02 -0.02
P3 -0.33 0.04 0.32 -0.08 0.17 0.02
O4 -1.70 0.16 -0.19 0.01 -0.03 0.00
O5 0.03 -1.45 0.77 -0.12 -0.48 -0.02
C6 -0.74 -2.56 0.30 0.03 -2.24 2.97
C7 0.97 0.56 -0.79 0.05 -0.04 0.02
C8 0.78 2.03 -1.17 -0.01 0.01 0.02
C9 0.97 -0.34 -2.03 0.00 0.02 -0.01
H10 -1.92 1.04 2.38 0.01 0.00 0.00
H11 -0.87 -0.16 3.18 0.00 -0.01 0.00
H12 -0.57 1.57 3.43 -0.01 0.00 0.00
H13 -0.80 -3.50 1.35 0.15 2.99 -3.43
H14 -1.74 -2.24 0.03 -0.07 -0.13 0.25
H15 -0.24 -3.01 -0.56 0.07 -0.22 0.24
H16 1.91 0.44 -0.25 -0.02 0.00 -0.01
H17 0.80 2.67 -0.30 0.00 0.00 0.00
H18 1.57 2.34 -1.85 0.00 0.00 -0.01
H19 -0.18 2.16 -1.68 -0.01 0.01 -0.01
H20 0.02 -0.28 -2.55 -0.01 0.00 -0.01
H21 1.75 -0.01 -2.72 0.00 -0.01 0.01
H22 1.17 -1.38 -1.77 0.01 -0.02 0.01